Conformers of Sc1cccnc1CCl (calculated, isolated molecules, atoms numbered as in the SMILES, hydrogens last, ±0.4 kJ/mol)

| conformer | shape | relative energy (kJ/mol) |
| --- | --- | --- |
| 1 | H10-S1-C2-C3 -140°; N6-C7-C8-Cl9 103° | 0.0 |
| 2 | H10-S1-C2-C3 27°; N6-C7-C8-Cl9 108° | 4.8 |
| 3 | H10-S1-C2-C3 -4°; N6-C7-C8-Cl9 7° | 17.5 |